Conformers, computed (gas phase, atoms numbered as in the SMILES, hydrogens last, machine-learned potential, ±0.1 kcal/mol)

CO/C=C/[C@@H](O)C1CCC1:

conformer: shape | ΔE (kcal/mol)
- 1: C1-O2-C3-C4 0°; C3-C4-C5-O6 119°; C4-C5-O6-H17 -50°; C4-C5-C7-C8 173° | 0.00
- 2: C1-O2-C3-C4 1°; C3-C4-C5-O6 123°; C4-C5-O6-H17 170°; C4-C5-C7-C8 175° | 0.97
- 3: C1-O2-C3-C4 1°; C3-C4-C5-O6 125°; C4-C5-O6-H17 170°; C4-C5-C7-C8 58° | 2.35
- 4: C1-O2-C3-C4 1°; C3-C4-C5-O6 -15°; C4-C5-O6-H17 -60°; C4-C5-C7-C8 70° | 2.40
- 5: C1-O2-C3-C4 0°; C3-C4-C5-O6 4°; C4-C5-O6-H17 73°; C4-C5-C7-C8 -56° | 2.71

COC(=O)N(C(C)=O)c1cccc(P(C)C)c1:

- 1: C1-O2-C3-O4 0°; O2-C3-N5-C6 -179°; C3-N5-C6-C7 -1°; C3-N5-C9-C10 89°; C12-C13-P14-C15 168° | 0.00
- 2: C1-O2-C3-O4 0°; O2-C3-N5-C6 179°; C3-N5-C6-C7 1°; C3-N5-C9-C10 -86°; C12-C13-P14-C15 143° | 0.02
- 3: C1-O2-C3-O4 0°; O2-C3-N5-C6 -180°; C3-N5-C6-C7 0°; C3-N5-C9-C10 89°; C12-C13-P14-C15 13° | 0.08
- 4: C1-O2-C3-O4 0°; O2-C3-N5-C6 179°; C3-N5-C6-C7 -1°; C3-N5-C9-C10 -89°; C12-C13-P14-C15 49° | 0.11

CP(C)C[P@@](C)CS[C@@H]1NC[C@H](C(C)(C)C)N1:

- 1: C1-P2-C4-P5 76°; P2-C4-P5-C6 83°; C4-P5-C7-S8 68°; P5-C7-S8-C9 82°; C7-S8-C9-N10 -67° | 0.00
- 2: C1-P2-C4-P5 -164°; P2-C4-P5-C6 -177°; C4-P5-C7-S8 -52°; P5-C7-S8-C9 175°; C7-S8-C9-N10 -69° | 2.28
- 3: C1-P2-C4-P5 177°; P2-C4-P5-C6 77°; C4-P5-C7-S8 -49°; P5-C7-S8-C9 -174°; C7-S8-C9-N10 -73° | 2.30
- 4: C1-P2-C4-P5 175°; P2-C4-P5-C6 77°; C4-P5-C7-S8 76°; P5-C7-S8-C9 -173°; C7-S8-C9-N10 -61° | 3.25
- 5: C1-P2-C4-P5 174°; P2-C4-P5-C6 74°; C4-P5-C7-S8 -179°; P5-C7-S8-C9 151°; C7-S8-C9-N10 -68° | 3.32

CP(C)C[P@@](C)CS[C@H]1NC[C@H](C(C)(C)C)N1:

- 1: C1-P2-C4-P5 179°; P2-C4-P5-C6 76°; C4-P5-C7-S8 -173°; P5-C7-S8-C9 -82°; C7-S8-C9-N10 74° | 0.00
- 2: C1-P2-C4-P5 38°; P2-C4-P5-C6 164°; C4-P5-C7-S8 -54°; P5-C7-S8-C9 140°; C7-S8-C9-N10 -174° | 0.41
- 3: C1-P2-C4-P5 165°; P2-C4-P5-C6 -60°; C4-P5-C7-S8 -178°; P5-C7-S8-C9 -88°; C7-S8-C9-N10 -55° | 0.82
- 4: C1-P2-C4-P5 -44°; P2-C4-P5-C6 96°; C4-P5-C7-S8 -173°; P5-C7-S8-C9 -171°; C7-S8-C9-N10 64° | 2.38
- 5: C1-P2-C4-P5 176°; P2-C4-P5-C6 77°; C4-P5-C7-S8 73°; P5-C7-S8-C9 -176°; C7-S8-C9-N10 164° | 2.97